Geometry and vibrations of CN(CN)[C@H]1CCCSC[C@H]1C[C@H]1C[C@@H](/C=N\O)NCN1, C14H29N5OS, computed (isolated molecules, Å, at the energy minimum):

Frequencies (harmonic, cm-1): 19, 32, 53, 60, 77, 83, 95, 117, 139, 148, 158, 186, 210, 213, 234, 253, 257, 263, 273, 296, 322, 342, 348, 361, 384, 402, 426, 439, 447, 471, 488, 512, 559, 573, 590, 600, 665, 676, 710, 726, 767, 794, 833, 838, 842, 854, 869, 875, 889, 904, 917, 923, 939, 966, 982, 1012, 1018, 1035, 1054, 1062, 1065, 1074, 1098, 1107, 1120, 1126, 1138, 1145, 1156, 1162, 1169, 1184, 1201, 1216, 1229, 1249, 1252, 1256, 1264, 1273, 1276, 1293, 1310, 1323, 1332, 1336, 1347, 1349, 1357, 1359, 1360, 1368, 1385, 1392, 1396, 1398, 1417, 1424, 1434, 1440, 1454, 1463, 1470, 1478, 1484, 1491, 1494, 1502, 1505, 1505, 1512, 1524, 1532, 1642, 1713, 2894, 2925, 2957, 2963, 3005, 3016, 3026, 3030, 3033, 3034, 3041, 3044, 3046, 3057, 3071, 3073, 3078, 3092, 3096, 3101, 3101, 3129, 3141, 3169, 3480, 3502, 3507, 3601, 3847
Zero-point energy: 280.5 kcal/mol
Entropy at 298.15 K (vibrations below 60 cm^-1 counted as 60): 642.2 J/(mol K)
Rotational constants (GHz): 0.366, 0.176, 0.132

50
CN(CN)[C@H]1CCCSC[C@H]1C[C@H]1C[C@@H](/C=N\O)NCN1
H -0.681 -0.299 -2.692
H 1.384 1.868 1.361
H 1.241 5.296 0.112
H 3.926 -2.479 -1.788
C 0.221 3.696 1.295
C -2.844 -2.105 -2.209
C 1.350 4.615 0.948
H -1.813 -3.928 -2.470
H -2.689 1.400 0.623
H -3.026 3.718 0.539
H 0.104 3.700 2.383
C -1.023 0.034 -1.711
H -1.507 -2.800 -0.027
H 3.140 -3.284 0.439
H -0.883 -2.544 -2.972
N 3.198 -2.002 -1.276
H 3.401 4.001 2.997
H 0.693 2.248 -0.225
H -3.212 -2.032 -3.231
C -2.122 3.328 1.004
N 1.380 -2.253 0.223
S -2.759 -0.439 -1.491
H 2.214 -3.799 -0.977
C -1.550 -2.906 -2.188
O 2.544 3.795 2.618
N -1.871 1.985 0.494
C -0.800 -2.924 -0.851
H 1.708 -2.981 2.145
N 2.475 4.699 1.542
H -0.913 4.274 -0.286
C 2.514 -2.920 -0.382
H -3.605 -2.617 -1.620
H 0.689 -4.051 1.174
H 0.875 0.118 -0.787
C -0.060 -0.424 -0.612
C 0.344 -1.903 -0.773
C 0.925 -2.999 1.387
C -0.715 1.387 1.159
H 3.627 -1.261 -0.737
H 0.860 -1.947 -1.735
H 0.245 -0.460 1.487
H -1.449 -0.619 1.031
H -0.857 1.422 2.254
H -1.065 1.120 -1.723
C -0.520 -0.087 0.806
H -2.262 3.333 2.095
H -0.353 -3.913 -0.733
N -1.018 4.223 0.723
C 0.501 2.254 0.851
H 0.036 -2.539 1.809